Bond strengths (calculated, gas phase, 298.15 K, ±0.6 kcal/mol):

CC(=O)Oc1ccc2nc(CN)[nH]c2c1:

bond: radicals formed | bond dissociation enthalpy (kcal/mol)
C-H: CC(=O)Oc1c[c]c2nc(CN)[nH]c2c1 + [H] | 114.6
C-H: CC(=O)Oc1[c]cc2nc(CN)[nH]c2c1 + [H] | 114.6
C-H: CC(=O)Oc1[c]c2[nH]c(CN)nc2cc1 + [H] | 113.9
C-C: CC(=O)Oc1ccc2n[c][nH]c2c1 + [CH2]N | 103.6
N-H: CC(=O)Oc1ccc2nc(C[NH])[nH]c2c1 + [H] | 100.0
C-O: CC([O])=O + NCc1nc2cc[c]cc2[nH]1 | 99.9
N-H: CC(=O)Oc1ccc2c(c1)[N]C(CN)=N2 + [H] | 99.0
C-H: [CH2]C(=O)Oc1ccc2nc(CN)[nH]c2c1 + [H] | 98.5
C-C: [CH3] + NCc1nc2ccc(O[C]=O)cc2[nH]1 | 92.8
C-H: CC(=O)Oc1ccc2nc([CH]N)[nH]c2c1 + [H] | 83.7
C-N: [CH2]c1nc2ccc(OC(C)=O)cc2[nH]1 + [NH2] | 75.6
C-O: C[C]=O + NCc1nc2ccc([O])cc2[nH]1 | 72.3

Fc1cccc2ccc(C3CC3)cc12:

C-F: [F] + [c]1cccc2ccc(C3CC3)cc12 | 126.7
C-H: Fc1[c]ccc2ccc(C3CC3)cc12 + [H] | 115.3
C-H: Fc1cccc2ccc(C3CC3)[c]c12 + [H] | 113.9
C-H: Fc1cc[c]c2ccc(C3CC3)cc12 + [H] | 113.8
C-C: Fc1cccc2cc[c]cc12 + [CH]1CC1 | 113.3
C-H: Fc1c[c]cc2ccc(C3CC3)cc12 + [H] | 113.1
C-H: Fc1cccc2[c]cc(C3CC3)cc12 + [H] | 113.1
C-H: Fc1cccc2c[c]c(C3CC3)cc12 + [H] | 112.1
C-H: Fc1cccc2ccc(C3[CH]C3)cc12 + [H] | 108.3
C-H: Fc1cccc2ccc([C]3CC3)cc12 + [H] | 96.8